Vibrations of Cc1sc(/C=C/[C@@H]2[C@H](C)C[C@@H]2S(N)(=O)=O)c(/C=C/O)c1C, C15H21NO3S2, calculated (gas phase, harmonic):

Harmonic vibrations (cm^-1): 1, 21, 38, 47, 60, 69, 81, 94, 102, 116, 145, 161, 168, 192, 201, 226, 245, 252, 263, 271, 303, 310, 315, 319, 340, 371, 382, 385, 400, 417, 447, 480, 508, 524, 543, 547, 575, 622, 636, 652, 669, 717, 723, 742, 845, 847, 860, 894, 901, 910, 940, 961, 969, 995, 1002, 1011, 1028, 1038, 1062, 1075, 1084, 1093, 1124, 1146, 1150, 1167, 1175, 1185, 1189, 1220, 1230, 1236, 1255, 1267, 1279, 1301, 1321, 1331, 1355, 1363, 1379, 1386, 1391, 1414, 1421, 1421, 1448, 1485, 1489, 1497, 1499, 1501, 1505, 1509, 1518, 1578, 1611, 1688, 1724, 3034, 3037, 3037, 3056, 3072, 3081, 3094, 3094, 3103, 3111, 3117, 3124, 3129, 3143, 3146, 3156, 3170, 3203, 3522, 3642, 3848
Zero-point energy: 896 kJ/mol
Entropy at 298.15 K (vibrations below 60 cm^-1 counted as 60): 671.6 J/(mol K)
Rotational constants (GHz): 0.374, 0.173, 0.137